**Electron affinities of radicals (computed, gas phase, 298.15 K, ±2 kJ/mol)**

radical	anion	electron affinity (kJ/mol)
OCCC1[N]C1CF	OCCC1[N-]C1CF	169
OCC1[N]C1c1ccco1	OCC1[N-]C1c1ccco1	177
[O]CCC1NC1C(F)(F)F	[O-]CCC1NC1C(F)(F)F	214
OCCC1[N]C1C(F)(F)F	OCCC1[N-]C1C(F)(F)F	219
[O]CCC1NC1CF	[O-]CCC1NC1CF	231
[O]CC1NC1c1ccco1	[O-]CC1NC1c1ccco1	243